Calculated positions (Å) and forces (eV/Å, ±0.009), a distorted molecule. Atoms in the order of the SMILES, hydrogens last

F[C@@H]1CCC=C1CCl

Energy above the relaxed shape: 1.511 eV

16
positions, forces
F -1.606 -1.360 -0.190 0.230 0.720 -0.286
C -0.985 -0.071 -0.330 -3.847 0.780 -4.110
C -0.206 0.040 -1.725 -2.012 -4.036 0.892
C 1.195 -0.394 -1.245 1.292 2.024 -4.965
C 1.216 -0.180 0.169 1.233 0.309 1.990
C -0.010 0.028 0.654 1.809 -0.366 4.312
C -0.304 0.181 2.176 1.516 0.819 -2.476
Cl -0.894 1.797 2.374 -1.422 1.790 0.302
H -1.836 0.686 -0.358 0.978 -1.023 0.545
H -0.761 -0.785 -2.448 1.565 2.321 1.561
H -0.235 1.026 -2.128 -0.132 0.567 -0.223
H 1.446 -1.345 -1.616 -0.057 -1.860 0.353
H 1.949 0.143 -1.972 -0.855 -0.119 1.976
H 2.134 -0.211 0.791 -0.762 -0.050 -0.497
H -0.948 -0.490 2.690 -0.330 -0.743 -0.029
H 0.646 0.352 2.622 0.792 -1.134 0.654

Bond to hydrogen, length, relaxed length, force on H away from its neighbour:
C2–H9 1.139 1.090 -1.424
C3–H10 1.229 1.087 -3.182
C3–H11 1.066 1.090 0.613
C4–H12 1.051 1.092 1.544
C4–H13 1.177 1.090 -1.822
C5–H14 1.109 1.082 -0.908
C7–H15 1.063 1.087 0.655
C7–H16 1.063 1.085 0.800